**Deprotonation enthalpies (computed, isolated molecules, 298.15 K, ±0.5 kcal/mol)**

CCC(O)C(=O)OC[N+](=O)[O-]

ion formed	atom	deprotonation enthalpy (kcal/mol)
CCC(O)C(=O)O[CH-][N+](=O)[O-]	C	347.6
CC[C-](O)C(=O)OC[N+](=O)[O-]	C	354.5
CCC([O-])C(=O)OC[N+](=O)[O-]	O	358.4

c1ccc2c(CSc3ccc4cnncc4c3)c[nH]c2c1

ion formed	atom	deprotonation enthalpy (kcal/mol)
c1ccc2c(CSc3ccc4cnncc4c3)c[n-]c2c1	N	337.2

CN(C)c1nc(S)cc(Cc2ccccc2)n1

ion formed	atom	deprotonation enthalpy (kcal/mol)
CN(C)c1nc([S-])cc(Cc2ccccc2)n1	S	333.8

CC(C)(C)C1CCN(O)CC1

ion formed	atom	deprotonation enthalpy (kcal/mol)
CC(C)(C)C1CCN([O-])CC1	O	374.6

O=C(O)CC=CCBr

ion formed	atom	deprotonation enthalpy (kcal/mol)
O=C([O-])CC=CCBr	O	338.1

C=CCSCOC(C)=O

ion formed	atom	deprotonation enthalpy (kcal/mol)
C=CCSCOC([CH2-])=O	C	362.7

COC(=O)C(Cl)(Cc1cccc(NO)c1)C(Cl)c1ccccn1

ion formed	atom	deprotonation enthalpy (kcal/mol)
COC(=O)C(Cl)(Cc1cccc([N-]O)c1)C(Cl)c1ccccn1	N	350.1
COC(=O)C(Cl)(Cc1cccc(N[O-])c1)C(Cl)c1ccccn1	O	353.3

C=C(C)CC(N)C#N

ion formed	atom	deprotonation enthalpy (kcal/mol)
C=C(C)C[C-](N)C#N	C	372.2
C=C(C)CC([NH-])C#N	N	375.2

C=C(C)C(=O)C(=O)O

ion formed	atom	deprotonation enthalpy (kcal/mol)
C=C(C)C(=O)C(=O)[O-]	O	334.0

C#Cc1ncc[nH]1

ion formed	atom	deprotonation enthalpy (kcal/mol)
C#Cc1ncc[n-]1	N	341.8
[C-]#Cc1ncc[nH]1	C	366.5

CC(CC[N+](=O)[O-])c1ccccc1

ion formed	atom	deprotonation enthalpy (kcal/mol)
CC(C[CH-][N+](=O)[O-])c1ccccc1	C	352.5